Computed enthalpies of homolysis of NC(=O)COC(=O)c1cccc(N)c1 (isolated molecules, 298.15 K, ±2 kJ/mol)

bond: radicals formed; enthalpy of homolysis (kJ/mol)
C-O: [CH2]C(N)=O + Nc1cccc(C([O])=O)c1; 352.9
C-C: N[C]=O + [CH2]OC(=O)c1cccc(N)c1; 356.9
C-H: NC(=O)[CH]OC(=O)c1cccc(N)c1 + hydrogen atom ([H]); 386.4
N-H: [NH]c1cccc(C(=O)OCC(N)=O)c1 + hydrogen atom ([H]); 386.4
C-O: NC(=O)C[O] + Nc1cccc([C]=O)c1; 410.0
C-N: amino radical ([NH2]) + Nc1cccc(C(=O)OC[C]=O)c1; 417.7
C-N: NC(=O)COC(=O)c1c[c]ccc1 + amino radical ([NH2]); 439.0
C-C: NC(=O)CO[C]=O + Nc1c[c]ccc1; 452.7
C-H: NC(=O)COC(=O)c1c[c]cc(N)c1 + hydrogen atom ([H]); 472.6
N-H: [NH]C(=O)COC(=O)c1cccc(N)c1 + hydrogen atom ([H]); 473.3
C-H: NC(=O)COC(=O)c1cc[c]c(N)c1 + hydrogen atom ([H]); 474.3
C-H: NC(=O)COC(=O)c1[c]ccc(N)c1 + hydrogen atom ([H]); 475.6
C-H: NC(=O)COC(=O)c1[c]c(N)ccc1 + hydrogen atom ([H]); 475.9